**Reaction enthalpies from bond strengths (computed, gas phase, 298.15 K, bond dissociation enthalpies in kJ/mol, machine-learned potential, ±2 kJ/mol)**

CC(C)(C)C1NC1Br + S → CS + CC(C)C1NC1Br: ΔH 28.4 kJ/mol
  broken: C-C in CC(C)(C)C1NC1Br 357.3, S-H in S 380.5
  formed: C-S in CS 311.1, C-H in CC(C)C1NC1Br 398.3

NN1CCN(C2CC2)CC1 + OO → OC1CC1 + NN1CCN(O)CC1: ΔH -99.1 kJ/mol
  broken: C-N in NN1CCN(C2CC2)CC1 386.2, O-O in OO 209.5
  formed: C-O in OC1CC1 429.6, N-O in NN1CCN(O)CC1 265.2